Bonds broken and formed (calculated, isolated molecules, 298.15 K, bond dissociation enthalpies in kJ/mol, ±2 kJ/mol)

OCCC=CC(O)CF + S -> OC(S)CF + C=CCCO: ΔH 25.8 kJ/mol
  broken: C-C in OCCC=CC(O)CF 407.3, S-H in S 380.5
  formed: C-S in OC(S)CF 296.2, C-H in C=CCCO 465.8